Calculated positions (Å), relaxed molecules. Atoms in the order of the SMILES, hydrogens last

## O=[N+]([O-])/C=C/C=C/Cc1ccccc1

Double bonds: O1=N2, C4=C5, C6=C7
Aromatic bonds: C9:C10, C9:C14, C10:C11, C11:C12, C12:C13, C13:C14

Angles: O1–N2–O3 125°, O1–N2–C4 116°, O3–N2–C4 119°, N2–C4–C5 121°, C4–C5–C6 123°, C5–C6–C7 122°, C6–C7–C8 126°, C7–C8–C9 114°, C8–C9–C10 121°, C8–C9–C14 121°, C10–C9–C14 119°, C9–C10–C11 121°, C10–C11–C12 120°, C11–C12–C13 120°, C12–C13–C14 120°, C9–C14–C13 121°

C4=C5 E: N2 and C6 on opposite sides
C6=C7 E: C5 and C8 on opposite sides

O1: at (2.562, 4.954, -0.047)
N2: at (1.419, 4.582, -0.292)
O3: at (0.503, 5.318, -0.636)
C4: at (1.172, 3.162, -0.154)
C5: at (-0.039, 2.655, -0.395)
C6: at (-0.338, 1.245, -0.270)
C7: at (-1.563, 0.760, -0.516)
C8: at (-1.969, -0.682, -0.411)
C9: at (-0.861, -1.606, 0.010)
C10: at (-0.620, -1.857, 1.360)
C11: at (0.432, -2.677, 1.753)
C12: at (1.259, -3.256, 0.797)
C13: at (1.027, -3.012, -0.552)
C14: at (-0.028, -2.192, -0.941)
H15: at (2.049, 2.617, 0.153)
H16: at (-0.825, 3.335, -0.698)
H17: at (0.461, 0.579, 0.034)
H18: at (-2.343, 1.452, -0.819)
H19: at (-2.367, -0.997, -1.380)
H20: at (-2.803, -0.754, 0.291)
H21: at (-1.261, -1.405, 2.107)
H22: at (0.604, -2.864, 2.803)
H23: at (2.075, -3.896, 1.100)
H24: at (1.662, -3.462, -1.301)
H25: at (-0.205, -2.003, -1.992)

## O=C1NC(=O)[C@H](c2ccc(C(F)(F)F)cc2)N1

Double bonds: O1=C2, C4=O5
Aromatic bonds: C7:C8, C7:C16, C8:C9, C9:C10, C10:C15, C15:C16

Angles: O1–C2–N3 126°, O1–C2–N17 128°, N3–C2–N17 106°, C2–N3–C4 113°, N3–C4–O5 128°, N3–C4–C6 106°, O5–C4–C6 127°, C4–C6–C7 111°, C4–C6–N17 102°, C7–C6–N17 115°, C6–C7–C8 121°, C6–C7–C16 119°, C8–C7–C16 120°, C7–C8–C9 120°, C8–C9–C10 120°, C9–C10–C11 120°, C9–C10–C15 120°, C11–C10–C15 119°, C10–C11–F12 112°, C10–C11–F13 112°, C10–C11–F14 111°, F12–C11–F13 107°, F12–C11–F14 107°, F13–C11–F14 107°, C10–C15–C16 120°, C7–C16–C15 120°, C2–N17–C6 113°

C6 [C@H]: H19, C7, N17 anticlockwise seen from C4

O1: at (-3.548, 1.068, -2.941)
C2: at (-2.463, 0.670, -2.611)
N3: at (-1.916, -0.582, -2.921)
C4: at (-0.622, -0.726, -2.496)
O5: at (0.103, -1.673, -2.654)
C6: at (-0.273, 0.583, -1.769)
C7: at (0.209, 0.312, -0.363)
C8: at (-0.623, 0.490, 0.735)
C9: at (-0.163, 0.199, 2.015)
C10: at (1.129, -0.274, 2.191)
C11: at (1.628, -0.628, 3.560)
F12: at (0.908, -0.049, 4.525)
F13: at (2.902, -0.258, 3.734)
F14: at (1.578, -1.951, 3.774)
C15: at (1.966, -0.463, 1.094)
C16: at (1.506, -0.168, -0.179)
N17: at (-1.515, 1.312, -1.861)
H18: at (-2.423, -1.274, -3.444)
H19: at (0.525, 1.064, -2.340)
H20: at (-1.629, 0.856, 0.593)
H21: at (-0.807, 0.345, 2.869)
H22: at (2.970, -0.833, 1.239)
H23: at (2.149, -0.321, -1.035)
H24: at (-1.596, 2.301, -1.716)

## COC/N=C\C=C/[SiH3]

Double bonds: N4=C5, C6=C7

Angles: C1–O2–C3 112°, O2–C3–N4 111°, C3–N4–C5 119°, N4–C5–C6 128°, C5–C6–C7 123°, C6–C7–Si8 126°

N4=C5 Z: C3 and C6 on the same side
C6=C7 Z: C5 and Si8 on the same side

C1: at (1.219, 0.318, -3.463)
O2: at (1.074, 1.420, -2.588)
C3: at (0.954, 1.023, -1.257)
N4: at (-0.266, 0.267, -1.046)
C5: at (-0.592, -0.069, 0.140)
C6: at (0.132, 0.212, 1.382)
C7: at (-0.301, -0.210, 2.584)
Si8: at (-1.847, -1.209, 2.919)
H9: at (2.106, -0.269, -3.200)
H10: at (0.342, -0.327, -3.430)
H11: at (1.342, 0.723, -4.463)
H12: at (0.956, 1.944, -0.673)
H13: at (1.818, 0.406, -0.968)
H14: at (-1.517, -0.635, 0.242)
H15: at (1.050, 0.783, 1.312)
H16: at (0.311, 0.055, 3.441)
H17: at (-1.863, -1.555, 4.352)
H18: at (-1.861, -2.449, 2.122)
H19: at (-3.057, -0.429, 2.596)

## CS(=O)(=O)/C=C/C=C\C#N

Double bonds: S2=O3, S2=O4, C5=C6, C7=C8
Triple bond: C9#N10

Angles: C1–S2–O3 108°, C1–S2–O4 108°, C1–S2–C5 103°, O3–S2–O4 121°, O3–S2–C5 108°, O4–S2–C5 107°, S2–C5–C6 121°, C5–C6–C7 122°, C6–C7–C8 124°, C7–C8–C9 123°, C8–C9–N10 179°

C5=C6 E: S2 and C7 on opposite sides
C7=C8 Z: C6 and C9 on the same side

C1: at (-2.715, -1.080, 0.506)
S2: at (-1.179, -1.700, -0.105)
O3: at (-1.141, -1.480, -1.519)
O4: at (-0.983, -3.009, 0.440)
C5: at (0.007, -0.644, 0.648)
C6: at (0.715, 0.218, -0.090)
C7: at (1.742, 1.062, 0.484)
C8: at (2.449, 1.968, -0.215)
C9: at (2.246, 2.191, -1.612)
N10: at (2.087, 2.384, -2.743)
H11: at (-2.711, -1.126, 1.592)
H12: at (-2.857, -0.066, 0.147)
H13: at (-3.480, -1.741, 0.107)
H14: at (0.149, -0.788, 1.711)
H15: at (0.517, 0.283, -1.154)
H16: at (1.950, 0.956, 1.540)
H17: at (3.205, 2.574, 0.264)

## COC(=O)/C=C\C=N/OC(F)(F)F

Double bonds: C3=O4, C5=C6, C7=N8

Angles: C1–O2–C3 114°, O2–C3–O4 123°, O2–C3–C5 110°, O4–C3–C5 127°, C3–C5–C6 125°, C5–C6–C7 125°, C6–C7–N8 126°, C7–N8–O9 111°, N8–O9–C10 109°, O9–C10–F11 112°, O9–C10–F12 112°, O9–C10–F13 106°, F11–C10–F12 108°, F11–C10–F13 109°, F12–C10–F13 109°

C5=C6 Z: C3 and C7 on the same side
C7=N8 Z: C6 and O9 on the same side

C1: at (1.597, -2.425, 3.161)
O2: at (1.011, -2.429, 1.853)
C3: at (0.709, -1.213, 1.378)
O4: at (0.908, -0.191, 1.989)
C5: at (0.112, -1.337, 0.027)
C6: at (-0.307, -0.316, -0.736)
C7: at (-0.241, 1.089, -0.361)
N8: at (-0.636, 2.081, -1.071)
O9: at (-1.165, 1.634, -2.310)
C10: at (-1.561, 2.720, -3.030)
F11: at (-0.557, 3.541, -3.299)
F12: at (-2.506, 3.416, -2.417)
F13: at (-2.045, 2.249, -4.167)
H14: at (1.793, -3.465, 3.393)
H15: at (0.907, -1.992, 3.880)
H16: at (2.518, -1.849, 3.158)
H17: at (0.020, -2.349, -0.342)
H18: at (-0.727, -0.541, -1.705)
H19: at (0.171, 1.374, 0.595)

## c1ccc(Cc2ccc(-c3cccs3)[nH]2)cc1

Aromatic bonds: C1:C2, C1:C17, C2:C3, C3:C4, C4:C16, C6:C7, C6:N15, C7:C8, C8:C9, C9:N15, C10:C11, C10:S14, C11:C12, C12:C13, C13:S14, C16:C17

Angles: C2–C1–C17 120°, C1–C2–C3 120°, C2–C3–C4 121°, C3–C4–C5 121°, C3–C4–C16 119°, C5–C4–C16 120°, C4–C5–C6 112°, C5–C6–C7 132°, C5–C6–N15 121°, C7–C6–N15 107°, C6–C7–C8 108°, C7–C8–C9 107°, C8–C9–C10 131°, C8–C9–N15 107°, C10–C9–N15 121°, C9–C10–C11 129°, C9–C10–S14 121°, C11–C10–S14 111°, C10–C11–C12 113°, C11–C12–C13 112°, C12–C13–S14 112°, C10–S14–C13 92°, C6–N15–C9 110°, C4–C16–C17 121°, C1–C17–C16 120°

C1: at (-2.492, -2.830, 1.516)
C2: at (-2.715, -2.666, 0.156)
C3: at (-2.655, -1.396, -0.413)
C4: at (-2.369, -0.279, 0.368)
C5: at (-2.252, 1.093, -0.250)
C6: at (-0.843, 1.595, -0.242)
C7: at (-0.320, 2.838, 0.026)
C8: at (1.088, 2.760, -0.149)
C9: at (1.387, 1.464, -0.514)
C10: at (2.653, 0.815, -0.783)
C11: at (2.965, -0.520, -0.708)
C12: at (4.319, -0.792, -1.044)
C13: at (5.015, 0.338, -1.364)
S14: at (4.023, 1.734, -1.278)
N15: at (0.202, 0.773, -0.569)
C16: at (-2.140, -0.455, 1.735)
C17: at (-2.205, -1.718, 2.306)
H18: at (-2.540, -3.814, 1.961)
H19: at (-2.939, -3.524, -0.463)
H20: at (-2.837, -1.271, -1.473)
H21: at (-2.868, 1.807, 0.295)
H22: at (-2.637, 1.056, -1.273)
H23: at (-0.888, 3.705, 0.316)
H24: at (1.807, 3.546, 0.004)
H25: at (2.261, -1.277, -0.393)
H26: at (4.757, -1.778, -1.035)
H27: at (6.050, 0.426, -1.642)
H28: at (0.110, -0.200, -0.796)
H29: at (-1.902, 0.406, 2.346)
H30: at (-2.030, -1.838, 3.366)